Calculated conformers of c1csc([C@H]2CCN2)c1 (isolated molecules, atoms numbered as in the SMILES, hydrogens last, ±0.4 kJ/mol):

| conformer | shape | relative energy (kJ/mol) |
| --- | --- | --- |
| 1 | S3-C4-C5-C6 -75° | 0.00 |
| 2 | S3-C4-C5-C6 -44° | 5.66 |
| 3 | S3-C4-C5-C6 -161° | 9.67 |
| 4 | S3-C4-C5-C6 -132° | 12.20 |